Computed proton affinities (gas phase, 298.15 K, ±1.9 kJ/mol)

**O=CC=COCB(O)O**

ion formed	atom	proton affinity (kJ/mol)
OB(O)COC=CC=[OH+]	O	883.8
O=CC=COCB(O)[OH2+]	O	750.0
O=CC=C[OH+]CB(O)O	O	741.1

**CN=CP(C)C**

ion formed	atom	proton affinity (kJ/mol)
C[NH+]=CP(C)C	N	950.5
CN=C[PH+](C)C	P	937.8

**CO[SiH2]S(C)=O**

ion formed	atom	proton affinity (kJ/mol)
CO[SiH2]S(C)=[OH+]	O	915.6

**C=CCCC(=O)N(C)C**

ion formed	atom	proton affinity (kJ/mol)
C=CCCC(=[OH+])N(C)C	O	938.5

**O=C1NCC1CCO**

ion formed	atom	proton affinity (kJ/mol)
OCCC1CNC1=[OH+]	O	917.2

**CSCC(=O)CP(C)C**

ion formed	atom	proton affinity (kJ/mol)
CSCC(=O)C[PH+](C)C	P	959.4
CSCC(=[OH+])CP(C)C	O	872.9
C[SH+]CC(=O)CP(C)C	S	862.8

**CS(=O)C=CCCl**

ion formed	atom	proton affinity (kJ/mol)
CS(=[OH+])C=CCCl	O	875.3